**Computed tautomers (gas phase, 298.15 K, machine-learned potential, ±0.3 kcal/mol)**

tautomer A: tautomer B | ΔH (A to B) (kcal/mol) | ΔG (A to B) (kcal/mol) | B at equilibrium (%)
COC1=NC(=O)CS1: COc1nc(O)cs1 | 7.5 | 7.7 | <1
CSc1csc(=N)[nH]1: CSc1csc(N)n1 | -8.9 | -8.7 | >99
CSC1=NC(=S)CS1: CSc1nc(S)cs1 | -4.7 | -5.5 | >99
Cc1csc(=O)[nH]1: Cc1csc(O)n1 | 7.9 | 8.0 | <1
C=C1NC(C#N)=CS1: Cc1nc(C#N)cs1 | -23.3 | -23.5 | >99
C=C1NC(C(C)C)=CS1: Cc1nc(C(C)C)cs1 | -22.9 | -23.4 | >99
C=C1NC(Cl)=CS1: Cc1nc(Cl)cs1 | -23.7 | -23.9 | >99
C=C1NC(N(C)C)=CS1: Cc1nc(N(C)C)cs1 | -24.2 | -24.8 | >99
C=C1N=C(O)CS1: Cc1nc(O)cs1 | -10.9 | -11.5 | >99
CC1=NC(=O)CS1: Cc1nc(O)cs1 | 1.5 | 1.9 | 4
C=C1NC(=O)CS1: Cc1nc(O)cs1 | -1.8 | -2.0 | 97
C=C1NC(S)=CS1: Cc1nc(S)cs1 | -22.3 | -23.2 | >99
C=C1NC(=S)CS1: Cc1nc(S)cs1 | -9.3 | -10.5 | >99
C=C1N=C(S)CS1: Cc1nc(S)cs1 | -14.6 | -15.8 | >99
CC1=NC(=S)CS1: Cc1nc(S)cs1 | -7.7 | -8.2 | >99